Conformers of O=C1O[C@H](CO)C[C@H]1Cc1ccccc1 (calculated, isolated molecules, atoms numbered as in the SMILES, hydrogens last, machine-learned potential, ±0.004 eV):

| conformer | shape | energy above the lowest (eV) |
| --- | --- | --- |
| 1 | O3-C4-C5-O6 -60°; C4-C5-O6-H19 63°; C7-C8-C9-C10 52°; C8-C9-C10-C11 -97° | 0.000 |
| 2 | O3-C4-C5-O6 -64°; C4-C5-O6-H19 77°; C7-C8-C9-C10 52°; C8-C9-C10-C11 -98° | 0.035 |
| 3 | O3-C4-C5-O6 -60°; C4-C5-O6-H19 63°; C7-C8-C9-C10 -67°; C8-C9-C10-C11 107° | 0.062 |
| 4 | O3-C4-C5-O6 -71°; C4-C5-O6-H19 162°; C7-C8-C9-C10 51°; C8-C9-C10-C11 -98° | 0.072 |
| 5 | O3-C4-C5-O6 63°; C4-C5-O6-H19 -58°; C7-C8-C9-C10 -66°; C8-C9-C10-C11 107° | 0.075 |